A distorted molecule: calculated positions (Å) and forces (kJ/mol/Å, ±0.9); atoms in the order of the SMILES, hydrogens last

## C(=Cc1ccncc1)=CC1CCC1

Energy above the relaxed shape: 58.5 kJ/mol

C1: at (-0.853, 1.299, 0.021); force (4.2, 1.7, -8.8)
C2: at (-0.292, 1.512, -1.149); force (-3.6, 0.3, 4.8)
C3: at (1.107, 1.191, -1.459); force (0.9, -0.3, -0.5)
C4: at (1.973, 0.619, -0.525); force (1.9, -0.8, 1.9)
C5: at (3.278, 0.338, -0.897); force (-1.8, 1.1, -3.8)
N6: at (3.780, 0.579, -2.115); force (-1.5, 0.6, 1.6)
C7: at (2.947, 1.128, -3.001); force (-0.2, -1.3, 3.2)
C8: at (1.623, 1.449, -2.727); force (1.8, -1.1, 1.6)
C9: at (-1.390, 1.046, 1.185); force (1.6, -7.1, 3.3)
C10: at (-2.032, -0.258, 1.540); force (-5.8, -85.8, 14.2)
C11: at (-2.001, -1.428, 0.536); force (69.5, -79.1, 24.0)
C12: at (-1.720, -2.486, 1.715); force (-631.9, 728.4, 126.7)
C13: at (-1.310, -1.180, 2.560); force (44.1, -87.8, -44.4)
H14: at (-0.883, 1.949, -1.946); force (0.0, -0.4, 0.4)
H15: at (1.632, 0.399, 0.478); force (-0.3, 0.1, -1.2)
H16: at (3.961, -0.106, -0.185); force (1.0, -0.5, 1.0)
H17: at (3.359, 1.322, -3.983); force (0.5, 0.5, -2.1)
H18: at (1.003, 1.892, -3.493); force (-1.5, 0.7, -1.5)
H19: at (-1.360, 1.816, 1.951); force (-1.0, -0.8, -0.3)
H20: at (-3.055, -0.080, 1.880); force (0.5, 1.4, -0.5)
H21: at (-2.870, -1.569, -0.103); force (0.0, -9.0, 4.0)
H22: at (-1.106, -1.374, -0.084); force (-4.2, 15.4, -12.2)
H23: at (-2.754, -2.759, 2.104); force (137.4, -26.4, -44.5)
H24: at (-1.118, -3.221, 1.601); force (384.8, -459.1, -74.4)
H25: at (-1.604, -1.114, 3.604); force (-1.4, -9.7, -1.3)
H26: at (-0.230, -1.060, 2.477); force (4.9, 18.5, 9.0)